Relaxed molecules: computed positions (Å); atoms in the order of the SMILES, hydrogens last

## C#CC[C@H](O)/C=C\CC=C

Positions:
C1 -2.105 0.729 -3.075
C2 -1.286 0.950 -2.217
C3 -0.370 1.197 -1.106
C4 -1.005 0.767 0.226
O5 -2.227 1.452 0.443
C6 -0.099 1.107 1.364
C7 0.729 0.262 1.983
C8 0.883 -1.203 1.668
C9 1.896 -1.441 0.583
C10 1.623 -2.051 -0.570
H11 -2.802 0.538 -3.853
H12 0.558 0.643 -1.253
H13 -0.129 2.260 -1.056
H14 -1.182 -0.311 0.182
H15 -2.764 1.339 -0.346
H16 -0.127 2.148 1.665
H17 1.365 0.660 2.764
H18 -0.069 -1.636 1.365
H19 1.198 -1.724 2.575
H20 2.898 -1.069 0.766
H21 2.382 -2.194 -1.325
H22 0.630 -2.426 -0.783

Bonds of each atom but hydrogen, with their lengths:
C1: C2 1.207, H11 1.062
C2: C1 1.207, C3 1.461
C3: C2 1.461, C4 1.537, H12 1.091, H13 1.091
C4: C3 1.537, O5 1.418, C6 1.494, H14 1.093
O5: C4 1.418, H15 0.961
C6: C4 1.494, C7 1.335, H16 1.084
C7: C6 1.335, C8 1.506, H17 1.083
C8: C7 1.506, C9 1.503, H18 1.089, H19 1.092
C9: C8 1.503, C10 1.333, H20 1.084
C10: C9 1.333, H21 1.080, H22 1.083

Double bonds: C6=C7, C9=C10
Triple bond: C1#C2

C4 [C@H]: H14, O5, C6 anticlockwise seen from C3
C6=C7 Z: C4 and C8 on the same side

## FC(F)(F)OC=S

Positions:
F1 -0.855 -1.362 -0.609
C2 0.346 -0.826 -0.497
F3 1.055 -1.154 -1.560
F4 0.940 -1.316 0.576
O5 0.300 0.546 -0.480
C6 -0.364 1.213 0.510
S7 -1.175 0.629 1.760
H8 -0.247 2.270 0.302

Bonds of each atom but hydrogen, with their lengths:
F1: C2 1.320
C2: F1 1.320, F3 1.319, F4 1.321, O5 1.373
F3: C2 1.319
F4: C2 1.321
O5: C2 1.373, C6 1.366
C6: O5 1.366, S7 1.600, H8 1.084
S7: C6 1.600

Double bond: C6=S7

## C=C/C(O)=C\C(=O)Cc1ccc(C(F)(F)F)cc1

Positions:
C1 -3.125 -1.768 -3.643
C2 -2.481 -0.953 -2.800
C3 -1.026 -0.880 -2.686
O4 -0.287 -1.833 -3.300
C5 -0.346 0.078 -2.017
C6 -0.927 1.217 -1.301
O7 -2.117 1.481 -1.233
C8 0.087 2.083 -0.563
C9 0.624 1.341 0.634
C10 -0.233 1.025 1.691
C11 0.231 0.317 2.789
C12 1.564 -0.086 2.838
C13 2.069 -0.812 4.046
F14 2.412 0.036 5.028
F15 1.146 -1.636 4.556
F16 3.154 -1.546 3.775
C17 2.427 0.221 1.795
C18 1.953 0.931 0.697
H19 -2.621 -2.422 -4.344
H20 -4.202 -1.780 -3.676
H21 -3.025 -0.276 -2.160
H22 -0.865 -2.538 -3.599
H23 0.732 -0.014 -1.999
H24 -0.426 2.992 -0.256
H25 0.905 2.345 -1.235
H26 -1.269 1.331 1.643
H27 -0.437 0.071 3.601
H28 3.459 -0.095 1.836
H29 2.626 1.168 -0.116

Bonds of each atom but hydrogen, with their lengths:
C1: C2 1.338, H19 1.083, H20 1.078
C2: C1 1.338, C3 1.461, H21 1.079
C3: C2 1.461, O4 1.353, C5 1.352
O4: C3 1.353, H22 0.959
C5: C3 1.352, C6 1.465, H23 1.082
C6: C5 1.465, O7 1.221, C8 1.524
O7: C6 1.221
C8: C6 1.524, C9 1.507, H24 1.088, H25 1.091
C9: C8 1.507, C10 1.397, C18 1.392
C10: C9 1.397, C11 1.386, H26 1.081
C11: C10 1.386, C12 1.393, H27 1.080
C12: C11 1.393, C13 1.497, C17 1.388
C13: C12 1.497, F14 1.342, F15 1.338, F16 1.338
F14: C13 1.342
F15: C13 1.338
F16: C13 1.338
C17: C12 1.388, C18 1.391, H28 1.080
C18: C9 1.392, C17 1.391, H29 1.082

Double bonds: C1=C2, C3=C5, C6=O7
Aromatic bonds: C9:C10, C9:C18, C10:C11, C11:C12, C12:C17, C17:C18

C3=C5 E: O4 and C6 on opposite sides

## COC(=O)[C@@H]1C=C[C@@H](CC#N)C=C1

Positions:
C1 -0.744 -1.966 3.671
O2 -0.171 -1.618 2.404
C3 -0.340 -0.334 2.053
O4 -0.916 0.473 2.735
C5 0.310 -0.048 0.711
C6 0.173 1.400 0.355
C7 -0.168 1.819 -0.863
C8 -0.437 0.894 -2.011
C9 0.674 1.021 -3.079
C10 1.977 0.628 -2.541
N11 2.991 0.311 -2.087
C12 -0.572 -0.532 -1.567
C13 -0.225 -0.962 -0.357
H14 -0.512 -3.015 3.815
H15 -0.306 -1.361 4.460
H16 -1.818 -1.807 3.653
H17 1.372 -0.286 0.850
H18 0.360 2.115 1.143
H19 -0.234 2.881 -1.062
H20 -1.360 1.203 -2.510
H21 0.741 2.050 -3.434
H22 0.448 0.387 -3.937
H23 -0.935 -1.242 -2.301
H24 -0.308 -2.010 -0.106

Bonds of each atom but hydrogen, with their lengths:
C1: O2 1.433, H14 1.084, H15 1.086, H16 1.086
O2: C1 1.433, C3 1.342
C3: O2 1.342, O4 1.203, C5 1.518
O4: C3 1.203
C5: C3 1.518, C6 1.497, C13 1.504, H17 1.097
C6: C5 1.497, C7 1.332, H18 1.080
C7: C6 1.332, C8 1.499, H19 1.082
C8: C7 1.499, C9 1.546, C12 1.500, H20 1.094
C9: C8 1.546, C10 1.463, H21 1.091, H22 1.091
C10: C9 1.463, N11 1.155
N11: C10 1.155
C12: C8 1.500, C13 1.330, H23 1.084
C13: C5 1.504, C12 1.330, H24 1.081

Double bonds: C3=O4, C6=C7, C12=C13
Triple bond: C10#N11

C8 [C@@H]: H20, C9, C12 clockwise seen from C7

## N#CCc1ccc(B(O)O)cc1

Positions:
N1 -3.747 -2.562 0.358
C2 -2.636 -2.537 0.675
C3 -1.226 -2.497 1.073
C4 -0.534 -1.249 0.575
C5 0.159 -1.262 -0.630
C6 0.778 -0.107 -1.091
C7 0.725 1.088 -0.366
B8 1.405 2.408 -0.863
O9 1.365 3.493 -0.045
O10 2.032 2.539 -2.070
C11 0.025 1.082 0.847
C12 -0.598 -0.068 1.312
H13 -1.179 -2.552 2.161
H14 -0.737 -3.388 0.679
H15 0.214 -2.176 -1.209
H16 1.312 -0.158 -2.032
H17 1.794 4.254 -0.443
H18 2.013 1.748 -2.607
H19 -0.025 1.992 1.426
H20 -1.137 -0.049 2.250

Bonds of each atom but hydrogen, with their lengths:
N1: C2 1.156
C2: N1 1.156, C3 1.466
C3: C2 1.466, C4 1.511, H13 1.090, H14 1.090
C4: C3 1.511, C5 1.390, C12 1.394
C5: C4 1.390, C6 1.389, H15 1.083
C6: C5 1.389, C7 1.399, H16 1.083
C7: C6 1.399, B8 1.566, C11 1.401
B8: C7 1.566, O9 1.359, O10 1.366
O9: B8 1.359, H17 0.960
O10: B8 1.366, H18 0.956
C11: C7 1.401, C12 1.388, H19 1.080
C12: C4 1.394, C11 1.388, H20 1.082

Triple bond: N1#C2
Aromatic bonds: C4:C5, C4:C12, C5:C6, C6:C7, C7:C11, C11:C12

## C=C(CO/C=C/c1ccncc1)N(C)C

Positions:
C1 2.152 2.472 1.739
C2 1.702 2.057 0.542
C3 1.069 0.701 0.439
O4 -0.352 0.851 0.428
C5 -1.066 -0.288 0.343
C6 -0.600 -1.542 0.242
C7 -1.476 -2.711 0.151
C8 -2.825 -2.708 0.521
C9 -3.576 -3.863 0.372
N10 -3.096 -5.018 -0.102
C11 -1.804 -5.024 -0.437
C12 -0.969 -3.920 -0.329
N13 1.857 2.757 -0.651
C14 2.450 4.070 -0.534
C15 0.759 2.720 -1.605
H16 2.604 3.437 1.897
H17 2.072 1.813 2.589
H18 1.355 0.096 1.300
H19 1.388 0.191 -0.474
H20 -2.124 -0.069 0.355
H21 0.462 -1.733 0.184
H22 -3.290 -1.826 0.939
H23 -4.620 -3.866 0.655
H24 -1.416 -5.961 -0.816
H25 0.069 -3.999 -0.626
H26 3.424 3.994 -0.053
H27 2.587 4.482 -1.530
H28 1.827 4.759 0.050
H29 0.414 1.702 -1.759
H30 1.115 3.109 -2.557
H31 -0.095 3.321 -1.275

Bonds of each atom but hydrogen, with their lengths:
C1: C2 1.344, H16 1.077, H17 1.079
C2: C1 1.344, C3 1.500, N13 1.392
C3: C2 1.500, O4 1.429, H18 1.090, H19 1.093
O4: C3 1.429, C5 1.347
C5: O4 1.347, C6 1.342, H20 1.080
C6: C5 1.342, C7 1.464, H21 1.081
C7: C6 1.464, C8 1.399, C12 1.396
C8: C7 1.399, C9 1.386, H22 1.081
C9: C8 1.386, N10 1.338, H23 1.082
N10: C9 1.338, C11 1.335
C11: N10 1.335, C12 1.388, H24 1.083
C12: C7 1.396, C11 1.388, H25 1.083
N13: C2 1.392, C14 1.445, C15 1.455
C14: N13 1.445, H26 1.089, H27 1.087, H28 1.097
C15: N13 1.455, H29 1.086, H30 1.088, H31 1.095

Double bonds: C1=C2, C5=C6
Aromatic bonds: C7:C8, C7:C12, C8:C9, C9:N10, N10:C11, C11:C12

C5=C6 E: O4 and C7 on opposite sides